Bond dissociation enthalpies (calculated, gas phase, 298.15 K, from a machine-learned potential, ±2 kJ/mol)

**Cc1ccc(C=CBr)cc1**

bond: radicals formed; bond dissociation enthalpy (kJ/mol)
- C-C: Cc1cc[c]cc1 + [CH]=CBr; 483
- C-H: Cc1c[c]c(C=CBr)cc1 + hydrogen atom, [H]; 473
- C-H: Cc1[c]cc(C=CBr)cc1 + hydrogen atom, [H]; 471
- C-H: Cc1ccc(C=[C]Br)cc1 + hydrogen atom, [H]; 453
- C-C: methyl radical, [CH3] + BrC=Cc1cc[c]cc1; 434
- C-H: Cc1ccc([C]=CBr)cc1 + hydrogen atom, [H]; 424
- C-H: [CH2]c1ccc(C=CBr)cc1 + hydrogen atom, [H]; 368
- C-Br: [CH]=Cc1ccc(C)cc1 + bromine atom, [Br]; 335

**Brc1ncccc1C1CC1**

- C-C: Brc1[c]cccn1 + [CH]1CC1; 478
- C-H: Brc1nc[c]cc1C1CC1 + hydrogen atom, [H]; 476
- C-H: Brc1ncc[c]c1C1CC1 + hydrogen atom, [H]; 468
- C-H: Brc1n[c]ccc1C1CC1 + hydrogen atom, [H]; 454
- C-H: Brc1ncccc1C1[CH]C1 + hydrogen atom, [H]; 454
- C-H: Brc1ncccc1[C]1CC1 + hydrogen atom, [H]; 408
- C-Br: bromine atom, [Br] + [c]1ncccc1C1CC1; 319

**CN(C)C1CCCC(S(C)(=O)=O)C1**

- C-H: [CH2]S(=O)(=O)C1CCCC(N(C)C)C1 + hydrogen atom, [H]; 438
- C-H: CN(C)C1CC[CH]C(S(C)(=O)=O)C1 + hydrogen atom, [H]; 418
- C-H: CN(C)C1[CH]C(S(C)(=O)=O)CCC1 + hydrogen atom, [H]; 417
- C-H: CN(C)C1C[CH]CC(S(C)(=O)=O)C1 + hydrogen atom, [H]; 416
- C-H: CN(C)C1[CH]CCC(S(C)(=O)=O)C1 + hydrogen atom, [H]; 415
- C-H: CN(C)C1CCC[C](S(C)(=O)=O)C1 + hydrogen atom, [H]; 401
- C-H: CN(C)[C]1CCCC(S(C)(=O)=O)C1 + hydrogen atom, [H]; 388
- C-H: [CH2]N(C)C1CCCC(S(C)(=O)=O)C1 + hydrogen atom, [H]; 386
- C-N: C[N]C + CS(=O)(=O)C1C[CH]CCC1; 329
- C-N: methyl radical, [CH3] + C[N]C1CCCC(S(C)(=O)=O)C1; 325
- C-S: CN(C)C1C[CH]CCC1 + C[S](=O)=O; 307
- C-S: CN(C)C1CCCC([S](=O)=O)C1 + methyl radical, [CH3]; 298

**CS(=O)(=O)C1CCC2CCCC2C1**

- C-H: [CH2]S(=O)(=O)C1CCC2CCCC2C1 + hydrogen atom, [H]; 436
- C-H: CS(=O)(=O)C1[CH]C2CCCC2CC1 + hydrogen atom, [H]; 418
- C-H: CS(=O)(=O)C1[CH]CC2CCCC2C1 + hydrogen atom, [H]; 415
- C-H: CS(=O)(=O)C1C[CH]C2CCCC2C1 + hydrogen atom, [H]; 413
- C-H: CS(=O)(=O)[C]1CCC2CCCC2C1 + hydrogen atom, [H]; 409
- C-H: CS(=O)(=O)C1CCC2[CH]CCC2C1 + hydrogen atom, [H]; 409
- C-H: CS(=O)(=O)C1CCC2CC[CH]C2C1 + hydrogen atom, [H]; 409
- C-H: CS(=O)(=O)C1CCC2C[CH]CC2C1 + hydrogen atom, [H]; 405
- C-H: CS(=O)(=O)C1CC[C]2CCCC2C1 + hydrogen atom, [H]; 401
- C-H: CS(=O)(=O)C1CCC2CCC[C]2C1 + hydrogen atom, [H]; 397
- C-S: C[S](=O)=O + [CH]1CCC2CCCC2C1; 303
- C-S: methyl radical, [CH3] + O=[S](=O)C1CCC2CCCC2C1; 297